Conformers of N[C@@]12CCCC[C@H]1[C@](O)(S(=O)(=O)C1CCCCC1)C2, computed (gas phase, atoms numbered as in the SMILES, hydrogens last, machine-learned potential, ±0.4 kJ/mol)

conformer: shape, relative energy (kJ/mol)
1: H20-N1-C2-C3 73°; C7-C8-O9-H31 51°; C7-C8-S10-O11 -24°; C8-S10-C13-C14 -48°; N1 on C2 axial; C19 on C2 equatorial; C8 on C7 equatorial; S10 on C13 equatorial; hydrogen bond O9-H···N1 1.96 Å, 0.0
2: H20-N1-C2-C3 -170°; C7-C8-O9-H31 176°; C7-C8-S10-O11 -52°; C8-S10-C13-C14 156°; N1 on C2 axial; C19 on C2 equatorial; C8 on C7 equatorial; S10 on C13 equatorial; hydrogen bond N1-H···O9 2.23 Å; hydrogen bond O9-H···O12 2.27 Å, 2.0
3: H20-N1-C2-C3 73°; C7-C8-O9-H31 52°; C7-C8-S10-O11 -21°; C8-S10-C13-C14 177°; hydrogen bond O9-H···N1 1.97 Å, 10.5
4: H20-N1-C2-C3 73°; C7-C8-O9-H31 49°; C7-C8-S10-O11 54°; C8-S10-C13-C14 60°; hydrogen bond O9-H···N1 1.97 Å, 10.8
5: H20-N1-C2-C3 -45°; C7-C8-O9-H31 49°; C7-C8-S10-O11 59°; C8-S10-C13-C14 -80°; hydrogen bond O9-H···N1 1.97 Å, 15.9